## Tautomeric equilibria (calculated, isolated molecules, 298.15 K, from a machine-learned potential, ±0.5 kcal/mol)

tautomer A: tautomer B, ΔH (A to B) (kcal/mol), ΔG (A to B) (kcal/mol), B at equilibrium (%)
- C=C(O)c1ccc(S(C)(=O)=O)nn1: CC(=O)c1ccc(S(C)(=O)=O)nn1, -8.1, -9.0, >99
- C=C(O)C1=CCC(=S)N=N1: CC(=O)c1ccc(S)nn1, -43.6, -44.1, >99
- C=C(O)C1C=CC(=S)N=N1: CC(=O)c1ccc(S)nn1, -46.6, -47.1, >99
- CC(O)=C1C=CC(=S)N=N1: CC(=O)c1ccc(S)nn1, -22.3, -22.9, >99
- CC(=O)c1ccc(=S)[nH]n1: CC(=O)c1ccc(S)nn1, 4.5, 4.2, <1
- CC(C)(C)c1ccc(=N)[nH]n1: CC(C)(C)c1ccc(N)nn1, -7.9, -7.9, >99
- CC(C)(C)c1ccc(=S)[nH]n1: CC(C)(C)c1ccc(S)nn1, 5.3, 5.0, <1